# Computed electron affinities of radicals (gas phase, 298.15 K, ±0.02 eV)

| radical | anion | electron affinity (eV) |
| --- | --- | --- |
| [CH2]C(=O)OCOCS | [CH2-]C(=O)OCOCS | 2.298 |
| CC(=O)OCOC[S] | CC(=O)OCOC[S-] | 2.483 |
| CC(C)(C)CO[CH]C#N | CC(C)(C)CO[CH-]C#N | 1.189 |